# Calculated bond dissociation enthalpies (gas phase, 298.15 K, machine-learned potential, ±0.02 eV)

## N=C(N)CCO

bond: radicals formed | bond dissociation enthalpy (eV)
- C-N: N=[C]CCO + amino radical, [NH2] | 4.220
- C-C: N=[C]N + [CH2]CO | 4.043
- C-C: [CH2]C(=N)N + [CH2]O | 3.608
- C-O: [CH2]CC(=N)N + hydroxyl radical, [OH] | 4.228
- N-H: [N]=C(N)CCO + hydrogen atom, [H] | 4.229
- N-H: [NH]C(=N)CCO + hydrogen atom, [H] | 4.403
- C-H: N=C(N)[CH]CO + hydrogen atom, [H] | 4.105
- C-H: N=C(N)C[CH]O + hydrogen atom, [H] | 4.084
- O-H: N=C(N)CC[O] + hydrogen atom, [H] | 4.656

## OB(O)N1C=CC=CC1

- B-O: hydroxyl radical, [OH] + O[B]N1C=CC=CC1 | 6.296
- B-N: O[B]O + C1=CC[N]C=C1 | 4.335
- O-H: [O]B(O)N1C=CC=CC1 + hydrogen atom, [H] | 4.224
- C-H: OB(O)N1[C]=CC=CC1 + hydrogen atom, [H] | 4.635
- C-H: OB(O)N1C=[C]C=CC1 + hydrogen atom, [H] | 4.994
- C-H: OB(O)N1C=C[C]=CC1 + hydrogen atom, [H] | 4.829
- C-H: OB(O)N1C=CC=[C]C1 + hydrogen atom, [H] | 4.838
- C-H: OB(O)N1[CH]C=CC=C1 + hydrogen atom, [H] | 2.995